## Computed electron affinities of radicals (gas phase, 298.15 K, ±0.03 eV)

radical                                            anion                                               electron affinity (eV)
COC(=O)N1CCN(C([O])=O)CC1                          COC(=O)N1CCN(C(=O)[O-])CC1                          3.600
[O]N=Cc1cn[nH]c1                                   [O-]N=Cc1cn[nH]c1                                   1.808
ON=CC1=C[N]N=C1                                    ON=Cc1cn[n-]c1                                      3.155
[NH]Cc1cc(Cc2ccccc2)oc1C(F)(F)F                    [NH-]Cc1cc(Cc2ccccc2)oc1C(F)(F)F                    1.292
[C]#Cc1cccc(NCS(C)(=O)=O)c1                        [C-]#Cc1cccc(NCS(C)(=O)=O)c1                        3.507
C#Cc1cccc([N]CS(C)(=O)=O)c1                        C#Cc1cccc([N-]CS(C)(=O)=O)c1                        2.546
C#Cc1cccc(N[CH]S(C)(=O)=O)c1                       C#Cc1cccc(N[CH-]S(C)(=O)=O)c1                       1.942
C#Cc1cccc(NCS([CH2])(=O)=O)c1                      C#Cc1cccc(NCS([CH2-])(=O)=O)c1                      2.567
C[Si](C)(C)c1ccc(SC2(C(=O)[N]CSc3cnccn3)CO2)[nH]1  C[Si](C)(C)c1ccc(SC2(C(=O)[N-]CSc3cnccn3)CO2)[nH]1  3.630